# Calculated bonds broken and formed (isolated molecules, 298.15 K, bond dissociation enthalpies in kcal/mol, machine-learned potential, ±0.5 kcal/mol)

COCC(Cl)Cl + O -> COCC(O)(Cl)Cl + [H][H]: ΔH 14.5 kcal/mol
  broken: C-H in COCC(Cl)Cl 95.1, O-H in O 118.6
  formed: C-O in COCC(O)(Cl)Cl 95.1, H-H in [H][H] 104.1

NCN1CC(O)CC1=O + ClCl -> NCN1CC(O)C(Cl)C1=O + Cl: ΔH -27.1 kcal/mol
  broken: C-H in NCN1CC(O)CC1=O 97.2, Cl-Cl in ClCl 57.8
  formed: C-Cl in NCN1CC(O)C(Cl)C1=O 79.1, H-Cl in Cl 103.0